Tautomeric equilibria (calculated, isolated molecules, 298.15 K, from a machine-learned potential, ±0.5 kcal/mol):

tautomer A	tautomer B	ΔH (A to B) (kcal/mol)	ΔG (A to B) (kcal/mol)
NCC1CCCC(C=O)C1	NCC1CCCC(=CO)C1	7.4	7.6
NCC1CCCC([N+](=O)[O-])C1	NCC1CCCC(=[N+]([O-])O)C1	12.2	12.0
O=C(O)C1CCCC(Br)C1	OC(O)=C1CCCC(Br)C1	25.1	24.3
O=C(O)C1CCCC(C(=O)O)C1	O=C(O)C1CCCC(=C(O)O)C1	21.4	22.1
O=C(O)C1CCCC(C(=O)O)C1	OC(O)=C1CCCC(=C(O)O)C1	51.0	49.6
O=C(O)C1CCCC(Cc2ccccc2)C1	OC(O)=C1CCCC(Cc2ccccc2)C1	25.1	24.6
O=C(O)C1CCCC(O)C1	OC(O)=C1CCCC(O)C1	24.7	24.2
O=C(O)C1CCCC(c2ccccc2)C1	OC(O)=C1CCCC(c2ccccc2)C1	25.5	24.8
O=C(OO)C1CCCC([N+](=O)[O-])C1	O=[N+]([O-])C1CCCC(=C(O)OO)C1	25.0	23.8
O=C(OO)C1CCCC([N+](=O)[O-])C1	O=C(OO)C1CCCC(=[N+]([O-])O)C1	11.7	11.1
O=C(OO)C1CCCC([N+](=O)[O-])C1	[O-][N+](O)=C1CCCC(=C(O)OO)C1	36.2	35.7
O=C(OO)C1CCCCC1	OOC(O)=C1CCCCC1	26.5	25.6
O=CC1CCCC(C(F)(F)F)C1	OC=C1CCCC(C(F)(F)F)C1	7.4	7.3
O=CC1CCCC(C=O)C1	O=CC1CCCC(=CO)C1	5.9	6.9
O=CC1CCCC(C=O)C1	OC=C1CCCC(=CO)C1	15.6	15.4
O=CC1CCCC(Cc2ccccc2)C1	OC=C1CCCC(Cc2ccccc2)C1	7.4	7.7